Computed deprotonation enthalpies (isolated molecules, 298.15 K, from a machine-learned potential, ±0.019 eV)

**CS(=O)C=CC[SiH3]**

ion formed: atom, deprotonation enthalpy (eV)
[CH2-]S(=O)C=CC[SiH3]: C, 16.131

**NCC=CC[SiH3]**

[NH-]CC=CC[SiH3]: N, 17.022